**Electron affinities of radicals, calculated (gas phase, 298.15 K, ±2 kJ/mol)**

radical                  anion                     electron affinity (kJ/mol)
[O]C(=O)c1ccc(Cl)cc1F    O=C([O-])c1ccc(Cl)cc1F    370
O=[N+]([O-])C1=N[N]C=N1  O=[N+]([O-])c1nc[n-]n1    434
C=CS(=O)(=O)[CH]CC1CCC1  C=CS(=O)(=O)[CH-]CC1CCC1  210